Computed dissociation curves (isolated molecules, molecules kept rigid in the shapes that they have in contact, zero with the same shapes far apart, ±0.4 kJ/mol)

NC(=O)C1=CC1 and Br, O···Br

distance (Å)  energy (kJ/mol)
2.72          -14
2.92          -35
3.12          -39
3.32          -37
3.52          -32
3.82          -24
4.12          -17
4.62          -9
5.12          -5
6.12          -2
7.12          -1
9.12          0

C=CCC(=N)O and Oc1ccccc1, N···H

distance (Å)  energy (kJ/mol)
1.42          -20
1.62          -50
1.82          -57
2.02          -53
2.22          -46
2.52          -34
2.82          -24
3.32          -13
3.82          -7
4.82          -3
5.82          -1
7.82          0

CSSCF and O=c1cccc[nH]1, S···H

distance (Å)  energy (kJ/mol)
2.11          -30
2.31          -43
2.51          -47
2.71          -45
2.91          -41
3.21          -34
3.51          -27
4.01          -18
4.51          -13
5.51          -6
6.51          -3
8.51          -1

CC(=O)CN and c1ccncc1, C···N

distance (Å)  energy (kJ/mol)
2.66          -17
2.86          -26
3.06          -28
3.26          -27
3.46          -24
3.76          -20
4.06          -15
4.56          -10
5.06          -6
6.06          -3
7.06          -1
9.06          0